## Computed bonds broken and formed (isolated molecules, 298.15 K, bond dissociation enthalpies in kJ/mol, ±2 kJ/mol)

C=Cc1cc([N+](=O)[O-])on1 + chloromethane (CCl) -> methane (C) + C=Cc1noc([N+](=O)[O-])c1Cl; broken H-C in C=Cc1cc([N+](=O)[O-])on1 514, C-Cl in chloromethane (CCl) 350; formed H-C in methane (C) 438, C-Cl in C=Cc1noc([N+](=O)[O-])c1Cl 413; ΔH 864 - 851 = 13 kJ/mol

NCN1CCN(Cc2ccccc2)CC1 + methane (C) -> CCN1CCN(CN)CC1 + benzene (c1ccccc1); broken C-C in NCN1CCN(Cc2ccccc2)CC1 399, C-H in methane (C) 438; formed C-C in CCN1CCN(CN)CC1 342, C-H in benzene (c1ccccc1) 471; ΔH 837 - 813 = 24 kJ/mol

C=COC(C#CC)C=CO + hydrogen ([H][H]) -> C=COCC#CC + vinyl alcohol (C=CO); broken C-C in C=COC(C#CC)C=CO 379, H-H in hydrogen ([H][H]) 435; formed C-H in C=COCC#CC 364, C-H in vinyl alcohol (C=CO) 473; ΔH 814 - 837 = -23 kJ/mol

CN(C)CNC(=O)OCN + ammonia (N) -> hydrazine (NN) + COC(=O)NCN(C)C; broken N-C in CN(C)CNC(=O)OCN 378, N-H in ammonia (N) 449; formed N-N in hydrazine (NN) 274, C-H in COC(=O)NCN(C)C 412; ΔH 827 - 686 = 141 kJ/mol

OCC1CN=NN1 + chlorine (ClCl) -> hydrogen chloride (Cl) + OCC1(Cl)CN=NN1; broken H-C in OCC1CN=NN1 385, Cl-Cl in chlorine (ClCl) 242; formed H-Cl in hydrogen chloride (Cl) 431, C-Cl in OCC1(Cl)CN=NN1 338; ΔH 627 - 769 = -142 kJ/mol

NCC(O)C(=O)Cc1ccc(C(F)(F)F)cc1 + ammonia (N) -> NCN + O=C(CO)Cc1ccc(C(F)(F)F)cc1; broken C-C in NCC(O)C(=O)Cc1ccc(C(F)(F)F)cc1 279, N-H in ammonia (N) 449; formed C-N in NCN 342, C-H in O=C(CO)Cc1ccc(C(F)(F)F)cc1 337; ΔH 728 - 679 = 49 kJ/mol